**Conformers (computed, isolated molecules, atoms numbered as in the SMILES, hydrogens last, machine-learned potential, ±0.1 kcal/mol)**

ClCCBBr:

conformer  shape                                 ΔE (kcal/mol)
1          Cl1-C2-C3-B4 -180°; C2-C3-B4-Br5 0°   0.00
2          Cl1-C2-C3-B4 69°; C2-C3-B4-Br5 21°    0.46
3          Cl1-C2-C3-B4 -62°; C2-C3-B4-Br5 157°  0.58
4          Cl1-C2-C3-B4 179°; C2-C3-B4-Br5 180°  1.01

ClCCBc1ccncc1:

conformer  shape                                                   ΔE (kcal/mol)
1          Cl1-C2-C3-B4 -62°; C2-C3-B4-C5 154°; C3-B4-C5-C6 -7°    0.00
2          Cl1-C2-C3-B4 61°; C2-C3-B4-C5 -153°; C3-B4-C5-C6 0°     0.01
3          Cl1-C2-C3-B4 -179°; C2-C3-B4-C5 -180°; C3-B4-C5-C6 -1°  0.13
4          Cl1-C2-C3-B4 53°; C2-C3-B4-C5 64°; C3-B4-C5-C6 14°      1.65
5          Cl1-C2-C3-B4 -179°; C2-C3-B4-C5 82°; C3-B4-C5-C6 5°     1.77

Clc1ccc(BCC2CCC2)cc1:

conformer  shape                                                  ΔE (kcal/mol)
1          C4-C5-B6-C7 0°; C5-B6-C7-C8 111°; B6-C7-C8-C9 -70°     0.00
2          C4-C5-B6-C7 -179°; C5-B6-C7-C8 106°; B6-C7-C8-C9 171°  0.41
3          C4-C5-B6-C7 -1°; C5-B6-C7-C8 106°; B6-C7-C8-C9 -55°    1.41
4          C4-C5-B6-C7 177°; C5-B6-C7-C8 178°; B6-C7-C8-C9 -171°  1.84
5          C4-C5-B6-C7 -179°; C5-B6-C7-C8 180°; B6-C7-C8-C9 51°   1.90